# Calculated geometry (isolated molecules, Å, at the energy minimum)

32
C11H14ClN3O2S
C -0.906 0.704 -1.197
H -0.823 -2.607 -1.347
H -1.836 -0.899 -0.095
C 0.319 -1.097 -2.381
H 1.200 0.733 -1.654
C -0.932 -1.975 -2.227
C -2.764 1.665 -0.094
N 2.886 0.974 2.634
H 2.824 -1.245 5.144
H -3.171 1.613 0.916
N -2.188 -1.232 -2.083
H -0.841 1.331 0.874
O -3.170 0.504 -0.833
H 1.208 -1.731 -2.376
C 2.172 0.077 2.015
H -1.103 1.184 -2.162
H -1.019 -2.629 -3.094
C -1.220 1.691 -0.084
H 1.994 1.208 0.346
H 0.282 -0.601 -3.354
H -2.387 -0.707 -2.929
C -2.028 -0.305 -0.999
Cl 4.115 1.504 4.926
S 1.817 -1.364 2.893
N 1.734 0.313 0.725
C 0.454 0.008 -1.316
C 3.181 0.513 3.885
H -0.824 2.691 -0.252
C 0.917 -0.532 0.019
C 2.703 -0.713 4.217
O 0.591 -1.611 0.480
H -3.184 2.536 -0.595
SMILES: O=C(Nc1nc(Cl)cs1)[C@H]1CCN[C@@H]2OCC[C@H]21